# Computed heats of reaction (isolated molecules, 298.15 K, from a machine-learned potential, ±3 kJ/mol)

reaction: heat of reaction (kJ/mol)
Nc1csc(Cc2ccccc2)n1 + chlorine (ClCl) → Nc1csc(Cc2ccccc2Cl)n1 + hydrogen chloride (Cl): -124.5
Nc1csc(Cc2ccccc2)n1 + methane (C) → toluene (Cc1ccccc1) + Cc1nc(N)cs1: 10.5
COc1ncc([N+](=O)[O-])cn1 + 3 hydrogen ([H][H]) → COc1ncc(N)cn1 + 2 water (O): -459.0
COc1ncc([N+](=O)[O-])cn1 + chlorine (ClCl) → O=[N+]([O-])c1cnc(OCCl)nc1 + hydrogen chloride (Cl): -116.6